**Calculated enthalpies of isomers (gas phase, 298.15 K)**

C12H14O3S (±0.7 kcal/mol)

| isomer | enthalpy above the lowest of these (kcal/mol) |
| --- | --- |
| CSCC(=O)OC(=O)CCc1ccccc1 | 0.0 |
| COC(=O)CC(=O)SCc1ccc(C)cc1 | 1.7 |
| O=C(Cc1cccs1)OC(=O)CC1CCC1 | 21.9 |
| CS(=O)(=O)CC(=O)/C=C/Cc1ccccc1 | 28.8 |
| Cc1ccc(CC(=O)/C=C(\O)[S@@](C)=O)cc1 | 29.6 |

C7H11BO3 (±0.5 kcal/mol)

| isomer | enthalpy above the lowest of these (kcal/mol) |
| --- | --- |
| C=C(/C=C/B(O)O)CC(C)=O | 0.0 |
| CC(=O)/C=C/[C@@H]1C[C@H]1B(O)O | 7.2 |
| CC(=O)CCC=C=CB(O)O | 12.0 |
| OB(O)[C@@H]1CCC=C1[C@H]1CO1 | 14.9 |

C7H13NS2 (±0.5 kcal/mol)

| isomer | enthalpy above the lowest of these (kcal/mol) |
| --- | --- |
| C1C[C@@H]2NCSC[C@H]2CS1 | 0.0 |
| C1CC[C@@H]2CSS[C@@H]2NC1 | 4.9 |

C14H23N3O6 (±0.3 kcal/mol)

| isomer | enthalpy above the lowest of these (kcal/mol) |
| --- | --- |
| COC(=O)[C@@]1(OC)C[C@@H]1OCC(=O)N[C@@H]1C[C@H](C(N)=O)CCN1 | 0.0 |
| COC(=O)[C@@]1(OC)C[C@@H]1OCC(=O)N[C@@H]1C[C@@H](C(N)=O)CCN1 | 0.9 |
| COC(=O)[C@@]1(OC)C[C@H]1OCC(=O)N[C@@H]1C[C@H](C(N)=O)CCN1 | 1.5 |
| COC(=O)[C@@]1(OC)C[C@H]1OCC(=O)N[C@H]1C[C@@H](C(N)=O)CCN1 | 3.4 |

C10H12N2O2 (±0.2 kcal/mol)

| isomer | enthalpy above the lowest of these (kcal/mol) |
| --- | --- |
| O=[N+]([O-])C/N=C/CCc1ccccc1 | 0.0 |
| O=[N+]([O-])C/N=C\CCc1ccccc1 | 2.4 |

C11H13N3O (±0.7 kcal/mol)

| isomer | enthalpy above the lowest of these (kcal/mol) |
| --- | --- |
| CC(C)c1ccc2nc(C(N)=O)[nH]c2c1 | 0.0 |
| CCc1nc2ccc(NC(C)=O)cc2[nH]1 | 6.9 |
| CN(C)c1c[nH]c2cc(C(N)=O)ccc12 | 25.4 |

C10H15F2N3O7S (±0.3 kcal/mol)

| isomer | enthalpy above the lowest of these (kcal/mol) |
| --- | --- |
| COC(=O)N(O)[C@@]1(C(C)=O)[C@@H](S(=O)(=O)NC=O)[C@]1(CN)C(F)F | 0.0 |
| COC(=O)N(O)[C@@]1(C(C)=O)[C@@H](S(=O)(=O)NC=O)[C@@]1(CN)C(F)F | 5.4 |
| COC(=O)N(O)[C@@]1(C(C)=O)[C@H](S(=O)(=O)NC=O)[C@]1(CN)C(F)F | 8.2 |
| COC(=O)N(O)[C@@]1(C(C)=O)[C@H](S(=O)(=O)NC=O)[C@@]1(CN)C(F)F | 8.9 |

C11H23BN2O3 (±0.3 kcal/mol)

| isomer | enthalpy above the lowest of these (kcal/mol) |
| --- | --- |
| CC(C)(CB(O)O)N1C[C@@H](O)C[C@H]2CCN[C@H]21 | 0.0 |
| CC(C)(CB(O)O)N1C[C@@H](O)C[C@@H]2CCN[C@@H]21 | 0.9 |
| CC(C)(CB(O)O)N1C[C@@H](O)C[C@@H]2CCN[C@H]21 | 2.8 |
| CC(C)(CB(O)O)N1C[C@@H](O)C[C@H]2CCN[C@@H]21 | 4.7 |